Electron affinities of radicals, computed (gas phase, 298.15 K, machine-learned potential, ±0.02 eV):

radical                       anion                          electron affinity (eV)
CC(=O)OC1C[C](C(=O)O)OC1=O    CC(=O)OC1C[C-](C(=O)O)OC1=O    2.063
CC(=O)O[C]1CC(C(=O)O)OC1=O    CC(=O)O[C-]1CC(C(=O)O)OC1=O    2.484
NS(=O)(=O)[CH]CF              NS(=O)(=O)[CH-]CF              2.653
[CH2]C(=O)OC1CC(C(=O)O)OC1=O  [CH2-]C(=O)OC1CC(C(=O)O)OC1=O  3.041
[NH]S(=O)(=O)CCF              [NH-]S(=O)(=O)CCF              3.504
CC(=O)OC1CC(C([O])=O)OC1=O    CC(=O)OC1CC(C(=O)[O-])OC1=O    4.243